Proton affinities, calculated (isolated molecules, 298.15 K, ±2 kJ/mol):

**C1=CC(c2cccs2)CO1**

{"ion_formed": "C1=CC(c2cccs2)C[OH+]1", "atom": "O", "proton_affinity_kj_per_mol": 791}

**CC(C)(C)c1c[nH]c(-c2ccccc2)n1**

{"ion_formed": "CC(C)(C)c1c[nH]c(-c2ccccc2)[nH+]1", "atom": "N", "proton_affinity_kj_per_mol": 990}

**CC(=O)CCC(Br)c1cccs1**

{"ion_formed": "CC(=[OH+])CCC(Br)c1cccs1", "atom": "O", "proton_affinity_kj_per_mol": 845}

**N#Cc1ccc2cccc(Br)c2c1**

{"ion_formed": "[NH+]#Cc1ccc2cccc(Br)c2c1", "atom": "N", "proton_affinity_kj_per_mol": 822}

**CC(C)(C)C(C)(C)CC=O**

{"ion_formed": "CC(C)(C)C(C)(C)CC=[OH+]", "atom": "O", "proton_affinity_kj_per_mol": 815}

**CC(=O)OCC(O)COC(C)=O**

{"ion_formed": "CC(=O)OCC([OH2+])COC(C)=O", "atom": "O", "proton_affinity_kj_per_mol": 906}
{"ion_formed": "CC(=O)OCC(O)COC(C)=[OH+]", "atom": "O", "proton_affinity_kj_per_mol": 896}

**C=C(C)c1ccc(N)cc1**

{"ion_formed": "C=C(C)c1ccc([NH3+])cc1", "atom": "N", "proton_affinity_kj_per_mol": 886}

**CS(=O)C1OC1c1cccs1**

{"ion_formed": "CS(=[OH+])C1OC1c1cccs1", "atom": "O", "proton_affinity_kj_per_mol": 887}

**COc1ncccc1C(N)=O**

{"ion_formed": "COc1ncccc1C(N)=[OH+]", "atom": "O", "proton_affinity_kj_per_mol": 910}
{"ion_formed": "COc1[nH+]cccc1C(N)=O", "atom": "N", "proton_affinity_kj_per_mol": 897}